# Heats of reaction (computed, gas phase, 298.15 K, machine-learned potential, ±2 kJ/mol)

reaction	heat of reaction (kJ/mol)	ΔG (kJ/mol)
BrC1CCNCO1 + chlorine, ClCl → ClC1CNCOC1Br + hydrogen chloride, Cl	-126	-123